## Calculated bond dissociation enthalpies (gas phase, 298.15 K, machine-learned potential, ±0.03 eV)

### O=C1CC([N+](=O)[O-])CCN1c1ccccc1

bond: radicals formed; bond dissociation enthalpy (eV)
C-N: O=C1CC([N+](=O)[O-])CC[N]1 + phenyl radical, [c]1ccccc1; 4.596
C-H: O=C1[CH]C([N+](=O)[O-])CCN1c1ccccc1 + hydrogen atom, [H]; 4.134
C-H: O=C1C[C]([N+](=O)[O-])CCN1c1ccccc1 + hydrogen atom, [H]; 4.038
C-H: O=C1CC([N+](=O)[O-])[CH]CN1c1ccccc1 + hydrogen atom, [H]; 4.352
C-H: O=C1CC([N+](=O)[O-])C[CH]N1c1ccccc1 + hydrogen atom, [H]; 3.952
C-H: O=C1CC([N+](=O)[O-])CCN1c1[c]cccc1 + hydrogen atom, [H]; 4.866
C-H: O=C1CC([N+](=O)[O-])CCN1c1c[c]ccc1 + hydrogen atom, [H]; 4.891
C-H: O=C1CC([N+](=O)[O-])CCN1c1cc[c]cc1 + hydrogen atom, [H]; 4.913
C-N: O=C1C[CH]CCN1c1ccccc1 + O=[N+][O-]; 2.600

### O=C1CC(c2ccccc2)CCN1

C-C: O=C1C[CH]CCN1 + phenyl radical, [c]1ccccc1; 4.406
C-H: O=C1[CH]C(c2ccccc2)CCN1 + hydrogen atom, [H]; 4.100
C-H: O=C1C[C](c2ccccc2)CCN1 + hydrogen atom, [H]; 3.785
C-H: O=C1CC(c2[c]cccc2)CCN1 + hydrogen atom, [H]; 4.860
C-H: O=C1CC(c2c[c]ccc2)CCN1 + hydrogen atom, [H]; 4.885
C-H: O=C1CC(c2cc[c]cc2)CCN1 + hydrogen atom, [H]; 4.901
C-H: O=C1CC(c2ccccc2)[CH]CN1 + hydrogen atom, [H]; 4.327
C-H: O=C1CC(c2ccccc2)C[CH]N1 + hydrogen atom, [H]; 3.944
N-H: O=C1CC(c2ccccc2)CC[N]1 + hydrogen atom, [H]; 4.667

### O=C1CC(c2ccccc2)CCN1C1CC1

C-C: O=C1C[CH]CCN1C1CC1 + phenyl radical, [c]1ccccc1; 4.409
C-N: O=C1CC(c2ccccc2)CC[N]1 + [CH]1CC1; 4.373
C-H: O=C1[CH]C(c2ccccc2)CCN1C1CC1 + hydrogen atom, [H]; 4.055
C-H: O=C1C[C](c2ccccc2)CCN1C1CC1 + hydrogen atom, [H]; 3.799
C-H: O=C1CC(c2[c]cccc2)CCN1C1CC1 + hydrogen atom, [H]; 4.851
C-H: O=C1CC(c2c[c]ccc2)CCN1C1CC1 + hydrogen atom, [H]; 4.879
C-H: O=C1CC(c2cc[c]cc2)CCN1C1CC1 + hydrogen atom, [H]; 4.898
C-H: O=C1CC(c2ccccc2)[CH]CN1C1CC1 + hydrogen atom, [H]; 4.312
C-H: O=C1CC(c2ccccc2)C[CH]N1C1CC1 + hydrogen atom, [H]; 3.956
C-H: O=C1CC(c2ccccc2)CCN1[C]1CC1 + hydrogen atom, [H]; 4.419
C-H: O=C1CC(c2ccccc2)CCN1C1[CH]C1 + hydrogen atom, [H]; 4.732